**Heats of reaction (calculated, isolated molecules, 298.15 K, machine-learned potential, ±0.8 kcal/mol)**

reaction: reaction enthalpy (kcal/mol); ΔG (kcal/mol)
C=Cc1nccc(OC)n1 + Cl ⇌ COc1ccnc(CCCl)n1: -13.0; -2.4
C=Cc1nccc(OC)n1 + ClCl ⇌ C=Cc1nccc(OCCl)n1 + Cl: -28.8; -28.2
C=Cc1nccc(OC)n1 + C=CC=C ⇌ COc1ccnc(C2CC=CCC2)n1: -37.9; -23.3
C=Cc1nccc(OC)n1 + O[N+](=O)[O-] ⇌ C=Cc1nc(OC)cc([N+](=O)[O-])n1 + O: -27.2; -25.9
C=Cc1nccc(OC)n1 + O[N+](=O)[O-] ⇌ C=Cc1ncc([N+](=O)[O-])c(OC)n1 + O: -22.4; -21.1
C=Cc1nccc(OC)n1 + Cl ⇌ COc1ccnc(C(C)Cl)n1: -13.4; -2.8
C=Cc1nccc(OC)n1 + C ⇌ C=C + COc1ccnc(C)n1: 6.6; 4.9
C=Cc1nccc(OC)n1 + O ⇌ COc1ccnc(C(C)O)n1: -11.8; -0.4
FCCc1ccc(C(F)(F)F)cc1 + ClCl ⇌ FCC(Cl)c1ccc(C(F)(F)F)cc1 + Cl: -27.7; -26.7
FCCc1ccc(C(F)(F)F)cc1 + ClCl ⇌ FC(Cl)Cc1ccc(C(F)(F)F)cc1 + Cl: -31.0; -30.1
FCCc1ccc(C(F)(F)F)cc1 + O[N+](=O)[O-] ⇌ O=[N+]([O-])c1cc(C(F)(F)F)ccc1CCF + O: -26.9; -24.8
FCCc1ccc(C(F)(F)F)cc1 + ClCl ⇌ FCCc1ccc(C(F)(F)F)c(Cl)c1 + Cl: -26.1; -25.1
FCCc1ccc(C(F)(F)F)cc1 + C ⇌ CCc1ccc(C(F)(F)F)cc1 + CF: 5.5; 4.3
FCCc1ccc(C(F)(F)F)cc1 + C ⇌ Cc1ccc(CCF)cc1 + FC(F)F: 5.3; 2.7
FCCc1ccc(C(F)(F)F)cc1 + O[N+](=O)[O-] ⇌ O=[N+]([O-])c1cc(CCF)ccc1C(F)(F)F + O: -22.0; -19.9
FCCc1ccc(C(F)(F)F)cc1 + ClCl ⇌ FCCc1ccc(C(F)(F)F)cc1Cl + Cl: -29.1; -28.1
NCC(=O)OCC1CC1 + O ⇌ NCC(=O)O + OCC1CC1: 4.1; 2.7
NCC(=O)OCC1CC1 + ClCl ⇌ NCC(=O)OC(Cl)C1CC1 + Cl: -29.9; -29.1
NCC(=O)OCC1CC1 + C ⇌ CC1CC1 + COC(=O)CN: 5.5; 3.4
NCC(=O)OCC1CC1 + [H][H] ⇌ CCCCOC(=O)CN: -36.2; -28.7
NCC(=O)OCC1CC1 + ClCl ⇌ NCC(=O)OCC1CC1Cl + Cl: -28.3; -27.5
NCC(=O)OCC1CC1 + [H][H] ⇌ CC(C)COC(=O)CN: -38.0; -30.1
NCC(=O)OCC1CC1 + C ⇌ CCN + O=COCC1CC1: 9.7; 8.2
O=C(S)C=CC(O)Cc1ccccc1 + O[N+](=O)[O-] ⇌ O=C(S)C=CC(O)Cc1ccccc1[N+](=O)[O-] + O: -27.5; -25.4
O=C(S)C=CC(O)Cc1ccccc1 + Cl ⇌ O=C(S)C(Cl)CC(O)Cc1ccccc1: -11.7; -1.1
O=C(S)C=CC(O)Cc1ccccc1 ⇌ O=C(S)C=CC(=O)Cc1ccccc1 + [H][H]: 16.9; 7.7
O=C(S)C=CC(O)Cc1ccccc1 + Br ⇌ O=C(S)C(Br)CC(O)Cc1ccccc1: -13.3; -2.3
O=C(S)C=CC(O)Cc1ccccc1 + [H][H] ⇌ O=C(S)CCC(O)Cc1ccccc1: -28.6; -20.1
O=C(S)C=CC(O)Cc1ccccc1 + Cl ⇌ O=C(S)CC(Cl)C(O)Cc1ccccc1: -14.3; -3.7
O=C(S)C=CC(O)Cc1ccccc1 + ClCl ⇌ O=C(S)C=CC(O)Cc1ccccc1Cl + Cl: -29.4; -29.0
O=C(S)C=CC(O)Cc1ccccc1 + ClCl ⇌ O=C(S)C=CC(O)C(Cl)c1ccccc1 + Cl: -29.6; -29.1
CS(=O)(=O)c1ncccc1S + O[N+](=O)[O-] ⇌ CS(=O)(=O)c1nc([N+](=O)[O-])ccc1S + O: -27.6; -26.2
CS(=O)(=O)c1ncccc1S + ClCl ⇌ CS(=O)(=O)c1nc(Cl)ccc1S + Cl: -29.5; -29.0
CS(=O)(=O)c1ncccc1S + ClCl ⇌ CS(=O)(=O)c1nccc(Cl)c1S + Cl: -28.0; -27.4
CS(=O)(=O)c1ncccc1S + ClCl ⇌ O=S(=O)(CCl)c1ncccc1S + Cl: -22.5; -21.7
CS(=O)(=O)c1ncccc1S + O[N+](=O)[O-] ⇌ CS(=O)(=O)c1ncc([N+](=O)[O-])cc1S + O: -25.9; -24.6
NC(=O)c1ccncc1O + O ⇌ N + O=C(O)c1ccncc1O: 1.7; 2.1
NC(=O)c1ccncc1O + C ⇌ Cc1ccncc1O + NC=O: 12.2; 9.1
NC(=O)c1ccncc1O + O[N+](=O)[O-] ⇌ NC(=O)c1cc([N+](=O)[O-])ncc1O + O: -29.4; -28.0
NC(=O)c1ccncc1O + ClCl ⇌ NC(=O)c1ccnc(Cl)c1O + Cl: -29.0; -28.4
NC(=O)c1ccncc1O + O[N+](=O)[O-] ⇌ NC(=O)c1c(O)cncc1[N+](=O)[O-] + O: -22.4; -20.6
NC(=O)c1ccncc1O + ClCl ⇌ NC(=O)c1c(O)cncc1Cl + Cl: -26.5; -25.6